Calculated bonds broken and formed (isolated molecules, 298.15 K, bond dissociation enthalpies in kJ/mol, machine-learned potential, ±3 kJ/mol):

CN(c1nnno1)C(O)(F)OC(F)(F)C(=O)O + CCl (chloromethane) → COC(=O)C(F)(F)OC(O)(F)N(C)c1nnno1 + Cl (hydrogen chloride)
Broken: O-H in CN(c1nnno1)C(O)(F)OC(F)(F)C(=O)O 469, C-Cl in CCl (chloromethane) 350
Formed: O-C in COC(=O)C(F)(F)OC(O)(F)N(C)c1nnno1 388, H-Cl in Cl (hydrogen chloride) 431
ΔH = 819 - 819 = 0 kJ/mol